Calculated heats of reaction (gas phase, 298.15 K, machine-learned potential, ±2 kJ/mol):

reaction: type | heat of reaction (kJ/mol) | Gibbs energy of reaction (kJ/mol)
propene (C=CC) + N#CSC[N+](=O)[O-] ⇌ C=CC(SC#N)[N+](=O)[O-] + methane (C): reverse of the exchange of groups with methane | -21 | -12
C=CC(N)SC#N + 2 water (O) ⇌ C=CC(SC#N)[N+](=O)[O-] + 3 hydrogen ([H][H]): reverse of the reduction of the nitro group with hydrogen | 480 | 466